Reaction thermochemistry (computed, gas phase, 298.15 K, ±0.03 eV):

| reaction | ΔH (eV) | ΔG (eV) |
| --- | --- | --- |
| NNc1cncnn1 + ClCl -> NNc1cnc(Cl)nn1 + Cl | -1.203 | -1.182 |
| NNc1cncnn1 + O[N+](=O)[O-] -> NNc1nncnc1[N+](=O)[O-] + O | -1.135 | -1.092 |
| NNc1cncnn1 + ClCl -> NNc1nncnc1Cl + Cl | -1.376 | -1.352 |
| NNc1cncnn1 + O[N+](=O)[O-] -> NNc1cnc([N+](=O)[O-])nn1 + O | -0.989 | -0.946 |